Deprotonation enthalpies, calculated (gas phase, 298.15 K, from a machine-learned potential, ±0.02 eV)

CC(=O)Oc1nc(C(N)=O)cs1:

{"ion_formed": "CC(=O)Oc1nc(C([NH-])=O)cs1", "atom": "N", "deprotonation_enthalpy_ev": 15.391}

CC(=O)Oc1nc(C)cs1:

{"ion_formed": "[CH2-]C(=O)Oc1nc(C)cs1", "atom": "C", "deprotonation_enthalpy_ev": 15.282}

CC(=O)Oc1nc(CN)cs1:

{"ion_formed": "[CH2-]C(=O)Oc1nc(CN)cs1", "atom": "C", "deprotonation_enthalpy_ev": 15.196}
{"ion_formed": "CC(=O)Oc1nc(C[NH-])cs1", "atom": "N", "deprotonation_enthalpy_ev": 16.805}

CC(=O)Oc1nc(CO)cs1:

{"ion_formed": "CC(=O)Oc1nc(C[O-])cs1", "atom": "O", "deprotonation_enthalpy_ev": 15.777}

CC(=O)Oc1nc(Cc2ccccc2)cs1:

{"ion_formed": "[CH2-]C(=O)Oc1nc(Cc2ccccc2)cs1", "atom": "C", "deprotonation_enthalpy_ev": 15.251}

CC(=O)Oc1nc(N)cs1:

{"ion_formed": "[CH2-]C(=O)Oc1nc(N)cs1", "atom": "C", "deprotonation_enthalpy_ev": 15.286}
{"ion_formed": "CC(=O)Oc1nc([NH-])cs1", "atom": "N", "deprotonation_enthalpy_ev": 15.616}

CC(=O)Oc1nc(S)cs1:

{"ion_formed": "CC(=O)Oc1nc([S-])cs1", "atom": "S", "deprotonation_enthalpy_ev": 14.428}

CC(=O)c1csc(Br)n1:

{"ion_formed": "[CH2-]C(=O)c1csc(Br)n1", "atom": "C", "deprotonation_enthalpy_ev": 15.475}

CC(=O)c1csc(C#N)n1:

{"ion_formed": "[CH2-]C(=O)c1csc(C#N)n1", "atom": "C", "deprotonation_enthalpy_ev": 15.234}

CC(=O)c1csc(C(C)=O)n1:

{"ion_formed": "[CH2-]C(=O)c1nc(C(C)=O)cs1", "atom": "C", "deprotonation_enthalpy_ev": 15.168}
{"ion_formed": "[CH2-]C(=O)c1csc(C(C)=O)n1", "atom": "C", "deprotonation_enthalpy_ev": 15.422}

CC(=O)c1csc(C(C)C)n1:

{"ion_formed": "[CH2-]C(=O)c1csc(C(C)C)n1", "atom": "C", "deprotonation_enthalpy_ev": 15.718}

CC(=O)c1csc(C)n1:

{"ion_formed": "[CH2-]C(=O)c1csc(C)n1", "atom": "C", "deprotonation_enthalpy_ev": 15.736}